**Bond dissociation enthalpies of CNC1CCCC1C#N (computed, gas phase, 298.15 K, machine-learned potential, ±0.5 kcal/mol)**

bond  radicals formed                         bond dissociation enthalpy (kcal/mol)
C-C   CNC1[CH]CCC1 + [C]#N                    119.4
C-H   CNC1CC[CH]C1C#N + hydrogen atom, [H]    98.1
C-H   CNC1[CH]CCC1C#N + hydrogen atom, [H]    98.0
C-H   CNC1C[CH]CC1C#N + hydrogen atom, [H]    97.4
N-H   C[N]C1CCCC1C#N + hydrogen atom, [H]     94.5
C-H   [CH2]NC1CCCC1C#N + hydrogen atom, [H]   92.4
C-H   CN[C]1CCCC1C#N + hydrogen atom, [H]     90.6
C-H   CNC1CCC[C]1C#N + hydrogen atom, [H]     89.5
C-N   C[NH] + N#CC1[CH]CCC1                   82.1
C-N   methyl radical, [CH3] + N#CC1CCCC1[NH]  82.0